**Electron affinities of radicals, computed (gas phase, 298.15 K, from a machine-learned potential, ±0.5 kcal/mol)**

radical	anion	electron affinity (kcal/mol)
ClC1C[N]CCNC1	ClC1C[N-]CCNC1	30.9